Conformers (computed, gas phase, atoms numbered as in the SMILES, hydrogens last, ±0.1 kcal/mol)

C#Cc1cccc(NCNC(C)=O)c1:

| conformer | shape | relative energy (kcal/mol) |
| --- | --- | --- |
| 1 | C6-C7-N8-C9 28°; C7-N8-C9-N10 61°; N8-C9-N10-C11 66°; C9-N10-C11-C12 -176° | 0.00 |
| 2 | C6-C7-N8-C9 30°; C7-N8-C9-N10 60°; N8-C9-N10-C11 64°; C9-N10-C11-C12 -173° | 0.12 |
| 3 | C6-C7-N8-C9 -12°; C7-N8-C9-N10 83°; N8-C9-N10-C11 -121°; C9-N10-C11-C12 176° | 1.47 |
| 4 | C6-C7-N8-C9 167°; C7-N8-C9-N10 85°; N8-C9-N10-C11 -122°; C9-N10-C11-C12 177° | 1.85 |

O=N[C@@H](COC(F)(F)F)C1CCC1:

| conformer | shape | relative energy (kcal/mol) |
| --- | --- | --- |
| 1 | O1-N2-C3-C4 139°; N2-C3-C4-O5 -71°; C3-C4-O5-C6 175°; C4-O5-C6-F7 -61°; N2-C3-C10-C11 172° | 0.00 |
| 2 | O1-N2-C3-C4 -128°; N2-C3-C4-O5 71°; C3-C4-O5-C6 -179°; C4-O5-C6-F7 60°; N2-C3-C10-C11 72° | 0.73 |
| 3 | O1-N2-C3-C4 138°; N2-C3-C4-O5 -71°; C3-C4-O5-C6 175°; C4-O5-C6-F7 -62°; N2-C3-C10-C11 70° | 0.84 |
| 4 | O1-N2-C3-C4 133°; N2-C3-C4-O5 -67°; C3-C4-O5-C6 174°; C4-O5-C6-F7 -62°; N2-C3-C10-C11 54° | 1.16 |
| 5 | O1-N2-C3-C4 141°; N2-C3-C4-O5 70°; C3-C4-O5-C6 179°; C4-O5-C6-F7 60°; N2-C3-C10-C11 175° | 1.27 |

CC(=O)O[C@@H](Br)CBr:

| conformer | shape | relative energy (kcal/mol) |
| --- | --- | --- |
| 1 | C1-C2-O4-C5 -179°; C2-O4-C5-Br6 88°; O4-C5-C7-Br8 68° | 0.00 |
| 2 | C1-C2-O4-C5 -179°; C2-O4-C5-Br6 -71°; O4-C5-C7-Br8 54° | 2.56 |
| 3 | C1-C2-O4-C5 -176°; C2-O4-C5-Br6 149°; O4-C5-C7-Br8 174° | 3.26 |
| 4 | C1-C2-O4-C5 -179°; C2-O4-C5-Br6 155°; O4-C5-C7-Br8 -54° | 3.36 |
| 5 | C1-C2-O4-C5 175°; C2-O4-C5-Br6 -70°; O4-C5-C7-Br8 157° | 4.20 |

COC(=O)[C@@H]1CCNC[C@@H]2S[C@@H](CO)C[C@@H]2C1:

| conformer | shape | relative energy (kcal/mol) |
| --- | --- | --- |
| 1 | C1-O2-C3-O4 0°; O2-C3-C5-C6 69°; S11-C12-C13-O14 59°; C12-C13-O14-H33 -53° | 0.00 |
| 2 | C1-O2-C3-O4 0°; O2-C3-C5-C6 172°; S11-C12-C13-O14 58°; C12-C13-O14-H33 -58° | 0.16 |
| 3 | C1-O2-C3-O4 2°; O2-C3-C5-C6 -158°; S11-C12-C13-O14 -174°; C12-C13-O14-H33 177° | 1.13 |
| 4 | C1-O2-C3-O4 0°; O2-C3-C5-C6 69°; S11-C12-C13-O14 -60°; C12-C13-O14-H33 68° | 1.15 |
| 5 | C1-O2-C3-O4 -1°; O2-C3-C5-C6 69°; S11-C12-C13-O14 -177°; C12-C13-O14-H33 71° | 1.68 |